## Calculated geometry and vibrations (isolated molecules, Å, at the energy minimum)

### CP(C)[C@@H]1[C@@H](CCO)SC[C@H]1Cl, C8H16ClOPS

28
CP(C)[C@@H]1[C@@H](CCO)SC[C@H]1Cl C8H16ClOPS
C 0.817 -1.237 2.133
P 1.821 0.086 1.345
C 2.644 -0.921 0.044
C 0.516 0.959 0.341
C -0.455 0.069 -0.465
C -1.819 -0.036 0.209
C -2.721 -1.056 -0.447
O -2.093 -2.328 -0.310
S -0.583 0.785 -2.152
C 0.074 2.377 -1.610
C 1.143 1.980 -0.614
Cl 1.761 3.411 0.264
H 0.241 -1.832 1.423
H 0.140 -0.800 2.867
H 1.500 -1.896 2.668
H 1.948 -1.468 -0.592
H 3.289 -1.640 0.548
H 3.280 -0.293 -0.578
H -0.073 1.533 1.064
H -0.058 -0.934 -0.604
H -1.677 -0.320 1.255
H -2.308 0.941 0.195
H -3.698 -1.056 0.041
H -2.861 -0.805 -1.502
H -2.609 -2.976 -0.790
H 0.476 2.914 -2.464
H -0.692 2.984 -1.126
H 1.995 1.560 -1.144

Frequencies (harmonic, cm-1): 26, 51, 62, 108, 138, 153, 163, 178, 196, 215, 248, 258, 260, 271, 326, 354, 398, 401, 435, 470, 558, 679, 681, 724, 747, 758, 814, 829, 878, 892, 905, 922, 930, 967, 994, 1051, 1078, 1079, 1112, 1126, 1145, 1176, 1203, 1227, 1236, 1264, 1281, 1308, 1320, 1326, 1334, 1347, 1362, 1392, 1452, 1464, 1469, 1471, 1483, 1486, 1487, 1531, 3015, 3025, 3027, 3030, 3034, 3059, 3062, 3083, 3102, 3106, 3115, 3116, 3120, 3126, 3139, 3861
Zero-point energy: 6.336 eV
Entropy at 298.15 K (vibrations below 60 cm^-1 counted as 60): 511.3 J/(mol K)
Rotational constants (GHz): 0.748, 0.487, 0.353

### C=Cc1c(S)cccc1Br, C8H7BrS

17
C=Cc1c(S)cccc1Br C8H7BrS
C 1.311 0.590 2.351
C 0.242 0.828 1.591
C 0.030 0.282 0.237
C -1.132 -0.469 -0.029
S -2.335 -0.808 1.219
C -1.399 -0.960 -1.305
C -0.519 -0.707 -2.346
C 0.641 0.017 -2.114
C 0.903 0.496 -0.836
Br 2.481 1.523 -0.630
H 1.395 1.020 3.339
H 2.125 -0.032 2.004
H -0.568 1.436 1.980
H -1.493 -0.807 2.258
H -2.292 -1.548 -1.470
H -0.730 -1.082 -3.337
H 1.339 0.219 -2.912

Frequencies (harmonic, cm-1): 65, 98, 168, 182, 188, 204, 288, 302, 340, 402, 440, 517, 528, 602, 662, 751, 776, 787, 801, 911, 939, 955, 988, 1016, 1053, 1099, 1105, 1173, 1216, 1236, 1289, 1325, 1438, 1466, 1481, 1594, 1624, 1682, 2706, 3145, 3155, 3189, 3204, 3219, 3247
Zero-point energy: 3.320 eV
Entropy at 298.15 K (vibrations below 60 cm^-1 counted as 60): 418.4 J/(mol K)
Rotational constants (GHz): 1.437, 0.553, 0.406

### C#CCCOC(=S)Cc1ccc(N)cc1, C12H13NOS

28
C#CCCOC(=S)Cc1ccc(N)cc1 C12H13NOS
C -2.269 -3.751 -3.169
C -1.842 -2.863 -2.476
C -1.364 -1.745 -1.668
C -2.144 -0.482 -2.006
O -1.589 0.638 -1.305
C -1.957 0.867 -0.044
S -3.084 0.041 0.798
C -1.126 1.988 0.524
C 0.232 1.461 0.919
C 0.447 0.946 2.195
C 1.680 0.423 2.559
C 2.736 0.399 1.646
N 3.961 -0.177 1.991
C 2.523 0.905 0.363
C 1.286 1.427 0.008
H -2.638 -4.545 -3.769
H -1.485 -1.971 -0.609
H -0.304 -1.573 -1.855
H -2.038 -0.232 -3.058
H -3.195 -0.592 -1.749
H -1.643 2.397 1.387
H -1.022 2.762 -0.237
H -0.363 0.951 2.914
H 1.827 0.029 3.557
H 4.743 0.166 1.458
H 4.159 -0.166 2.977
H 3.329 0.887 -0.359
H 1.139 1.813 -0.992

Frequencies (harmonic, cm-1): 20, 25, 38, 55, 79, 110, 138, 183, 233, 277, 288, 331, 347, 357, 382, 408, 416, 464, 478, 515, 600, 619, 644, 646, 652, 660, 715, 761, 786, 801, 828, 843, 861, 921, 953, 971, 972, 1034, 1039, 1069, 1088, 1095, 1141, 1148, 1199, 1223, 1243, 1250, 1299, 1306, 1316, 1326, 1336, 1356, 1362, 1428, 1473, 1480, 1485, 1500, 1558, 1634, 1657, 1674, 2178, 3059, 3065, 3087, 3106, 3142, 3154, 3169, 3170, 3185, 3188, 3463, 3568, 3670
Zero-point energy: 6.094 eV
Entropy at 298.15 K (vibrations below 60 cm^-1 counted as 60): 518.1 J/(mol K)
Rotational constants (GHz): 0.741, 0.301, 0.249

### CC[C@H]1O[C@@H]1C(C)(C)C, C8H16O

25
CC[C@H]1O[C@@H]1C(C)(C)C C8H16O
C -2.890 -2.160 0.632
C -1.560 -1.639 1.161
C -0.843 -0.826 0.124
O -1.382 0.486 -0.114
C -0.073 0.370 0.458
C 1.088 0.920 -0.342
C 0.985 2.445 -0.309
C 1.061 0.441 -1.789
C 2.381 0.472 0.336
H -2.739 -2.801 -0.237
H -3.419 -2.738 1.388
H -3.526 -1.329 0.330
H -1.721 -1.015 2.041
H -0.919 -2.471 1.462
H -0.594 -1.351 -0.793
H -0.047 0.649 1.511
H 0.993 2.815 0.717
H 1.826 2.895 -0.838
H 0.061 2.776 -0.784
H 1.258 -0.629 -1.859
H 0.095 0.650 -2.247
H 1.831 0.957 -2.362
H 2.470 -0.615 0.328
H 3.244 0.888 -0.185
H 2.419 0.811 1.372

Frequencies (harmonic, cm-1): 61, 89, 132, 158, 222, 236, 260, 268, 283, 305, 342, 359, 424, 433, 516, 559, 752, 777, 834, 912, 938, 952, 954, 962, 964, 1039, 1048, 1054, 1093, 1117, 1163, 1192, 1248, 1259, 1276, 1298, 1322, 1340, 1388, 1399, 1403, 1416, 1428, 1481, 1487, 1492, 1497, 1504, 1509, 1511, 1513, 1520, 1535, 3025, 3028, 3034, 3036, 3040, 3082, 3087, 3100, 3103, 3105, 3109, 3115, 3115, 3120, 3126, 3128
Zero-point energy: 6.173 eV
Entropy at 298.15 K (vibrations below 60 cm^-1 counted as 60): 421.5 J/(mol K)
Rotational constants (GHz): 3.313, 0.852, 0.824

### N[C@H]1CCC[C@@H](S)N1, C5H12N2S

20
N[C@H]1CCC[C@@H](S)N1 C5H12N2S
N -0.051 0.217 -2.589
C 0.335 0.260 -1.199
C -0.444 1.342 -0.473
C -0.081 1.381 1.006
C -0.254 0.007 1.647
C 0.532 -1.030 0.863
S 0.395 -2.700 1.547
N 0.087 -1.023 -0.523
H 0.534 -0.424 -3.109
H -1.003 -0.122 -2.661
H 1.404 0.517 -1.168
H -0.241 2.298 -0.954
H -1.509 1.126 -0.592
H 0.961 1.697 1.113
H -0.689 2.120 1.528
H 0.083 0.011 2.682
H -1.307 -0.284 1.636
H 1.606 -0.805 0.960
H -0.917 -2.820 1.309
H 0.559 -1.766 -1.025

Frequencies (harmonic, cm-1): 134, 158, 208, 256, 267, 302, 351, 384, 426, 483, 523, 538, 740, 800, 838, 854, 881, 915, 936, 958, 1005, 1067, 1076, 1118, 1143, 1155, 1195, 1216, 1267, 1301, 1303, 1331, 1361, 1363, 1385, 1394, 1416, 1477, 1488, 1492, 1502, 1662, 2696, 2943, 2957, 3024, 3036, 3043, 3086, 3104, 3106, 3496, 3504, 3585
Zero-point energy: 4.789 eV
Entropy at 298.15 K (vibrations below 60 cm^-1 counted as 60): 372.0 J/(mol K)
Rotational constants (GHz): 2.777, 1.171, 0.873

### Nc1cnn(/C=N/[C@]2(Oc3nnn(/C=N/O)n3)CCNC2)n1, C9H13N11O2

35
Nc1cnn(/C=N/[C@]2(Oc3nnn(/C=N/O)n3)CCNC2)n1 C9H13N11O2
N 5.801 -0.155 0.647
C 4.499 -0.603 0.758
C 4.033 -1.932 0.898
N 2.712 -1.914 0.892
N 2.412 -0.624 0.747
C 1.073 -0.233 0.686
N 0.749 0.970 0.521
C -0.633 1.356 0.503
O -1.568 0.268 0.682
C -1.808 -0.547 -0.335
N -1.122 -0.580 -1.505
N -1.668 -1.542 -2.202
N -2.633 -2.043 -1.444
C -3.402 -3.110 -1.921
N -4.329 -3.585 -1.197
O -4.951 -4.633 -1.868
N -2.769 -1.454 -0.258
C -0.913 2.239 -0.724
C -0.770 3.683 -0.179
N -0.329 3.594 1.222
C -0.860 2.322 1.676
N 3.460 0.210 0.668
H 5.881 0.841 0.773
H 6.458 -0.659 1.218
H 4.581 -2.852 0.993
H 0.417 -1.090 0.804
H -3.124 -3.453 -2.908
H -5.621 -4.912 -1.241
H -0.215 2.013 -1.522
H -1.922 2.050 -1.086
H -0.066 4.278 -0.754
H -1.736 4.188 -0.206
H 0.681 3.522 1.231
H -0.380 1.981 2.590
H -1.936 2.406 1.842

Frequencies (harmonic, cm-1): 12, 30, 46, 50, 80, 86, 92, 99, 128, 129, 147, 204, 220, 258, 275, 278, 300, 311, 337, 380, 391, 404, 424, 449, 466, 497, 516, 537, 634, 651, 678, 687, 699, 719, 738, 764, 779, 810, 823, 838, 876, 886, 918, 922, 946, 961, 973, 979, 994, 1007, 1027, 1040, 1051, 1078, 1099, 1134, 1136, 1144, 1192, 1202, 1228, 1241, 1246, 1278, 1296, 1299, 1309, 1329, 1331, 1377, 1395, 1397, 1405, 1440, 1456, 1483, 1489, 1491, 1496, 1497, 1518, 1579, 1600, 1664, 1710, 1748, 3055, 3059, 3081, 3124, 3136, 3156, 3158, 3204, 3272, 3518, 3570, 3674, 3839
Zero-point energy: 7.233 eV
Entropy at 298.15 K (vibrations below 60 cm^-1 counted as 60): 607.1 J/(mol K)
Rotational constants (GHz): 0.364, 0.158, 0.118